**Bond dissociation enthalpy by substituent (calculated, gas phase, 298.15 K, from a machine-learned potential, ±2 kJ/mol)**

substituent      molecule                  product                           bond dissociation enthalpy (kJ/mol)
dimethylamino    CN(C)c1cncc(CO)c1         CN(C)c1[c]ncc(CO)c1 + [H]         436.4
carbamoyl        NC(=O)c1cncc(CO)c1        NC(=O)c1[c]ncc(CO)c1 + [H]        439.0
tert-butyl       CC(C)(C)c1cncc(CO)c1      CC(C)(C)c1[c]ncc(CO)c1 + [H]      441.1
acetamido        CC(=O)Nc1cncc(CO)c1       CC(=O)Nc1[c]ncc(CO)c1 + [H]       443.8
cyclopropyl      OCc1cncc(C2CC2)c1         OCc1cn[c]c(C2CC2)c1 + [H]         444.5
vinyl            C=Cc1cncc(CO)c1           C=Cc1[c]ncc(CO)c1 + [H]           445.1
amino            Nc1cncc(CO)c1             Nc1[c]ncc(CO)c1 + [H]             445.2
isopropyl        CC(C)c1cncc(CO)c1         CC(C)c1[c]ncc(CO)c1 + [H]         445.3
acetyl           CC(=O)c1cncc(CO)c1        CC(=O)c1[c]ncc(CO)c1 + [H]        445.8
aminomethyl      NCc1cncc(CO)c1            NCc1[c]ncc(CO)c1 + [H]            446.0
methylthio       CSc1cncc(CO)c1            CSc1[c]ncc(CO)c1 + [H]            446.1
phenyl           OCc1cncc(-c2ccccc2)c1     OCc1cn[c]c(-c2ccccc2)c1 + [H]     446.3
methoxy          COc1cncc(CO)c1            COc1[c]ncc(CO)c1 + [H]            446.5
hydroxy          OCc1cncc(O)c1             OCc1cn[c]c(O)c1 + [H]             446.6
methyl           Cc1cncc(CO)c1             Cc1[c]ncc(CO)c1 + [H]             446.9
hydroxymethyl    OCc1cncc(CO)c1            OCc1[c]ncc(CO)c1 + [H]            447.0
ethyl            CCc1cncc(CO)c1            CCc1[c]ncc(CO)c1 + [H]            447.1
mercapto         OCc1cncc(S)c1             OCc1cn[c]c(S)c1 + [H]             448.4
benzyl           OCc1cncc(Cc2ccccc2)c1     OCc1cn[c]c(Cc2ccccc2)c1 + [H]     448.6
H                OCc1cccnc1                OCc1cc[c]nc1 + [H]                449.4
formyl           O=Cc1cncc(CO)c1           O=Cc1[c]ncc(CO)c1 + [H]           450.6
trifluoromethyl  OCc1cncc(C(F)(F)F)c1      OCc1cn[c]c(C(F)(F)F)c1 + [H]      452.7
fluoro           OCc1cncc(F)c1             OCc1cn[c]c(F)c1 + [H]             453.0
acetoxy          CC(=O)Oc1cncc(CO)c1       CC(=O)Oc1[c]ncc(CO)c1 + [H]       453.1
methoxycarbonyl  COC(=O)c1cncc(CO)c1       COC(=O)c1[c]ncc(CO)c1 + [H]       453.1
ethynyl          C#Cc1cncc(CO)c1           C#Cc1[c]ncc(CO)c1 + [H]           453.4
carboxy          O=C(O)c1cncc(CO)c1        O=C(O)c1[c]ncc(CO)c1 + [H]        453.8
methylsulfonyl   CS(=O)(=O)c1cncc(CO)c1    CS(=O)(=O)c1[c]ncc(CO)c1 + [H]    454.2
bromo            OCc1cncc(Br)c1            OCc1cn[c]c(Br)c1 + [H]            454.6
chloro           OCc1cncc(Cl)c1            OCc1cn[c]c(Cl)c1 + [H]            454.7
cyano            N#Cc1cncc(CO)c1           N#Cc1[c]ncc(CO)c1 + [H]           455.3
nitro            O=[N+]([O-])c1cncc(CO)c1  O=[N+]([O-])c1[c]ncc(CO)c1 + [H]  458.1

substituent   molecule              product                        bond dissociation enthalpy (kJ/mol)
chloromethyl  O=C=C(CCCl)c1ccncc1   O=C=C([CH]CCl)c1ccncc1 + [H]   375.7
methyl        CCC(=C=O)c1ccncc1     C[CH]C(=C=O)c1ccncc1 + [H]     377.0
hydroxy       O=C=C(CO)c1ccncc1     O=C=C([CH]O)c1ccncc1 + [H]     377.8
ethyl         CCCC(=C=O)c1ccncc1    CC[CH]C(=C=O)c1ccncc1 + [H]    378.4
propargyl     C#CCCC(=C=O)c1ccncc1  C#CC[CH]C(=C=O)c1ccncc1 + [H]  384.2
H             CC(=C=O)c1ccncc1      [CH2]C(=C=O)c1ccncc1 + [H]     386.2